# Computed proton affinities of CC(Br)CO (isolated molecules, 298.15 K, ±0.4 kcal/mol)

ion formed,atom,proton affinity (kcal/mol)
CC(Br)C[OH2+],O,185.9